Conformers (computed, gas phase, atoms numbered as in the SMILES, hydrogens last, ±0.004 eV)

N#C[C@H](c1cn(C(N)=O)nn1)c1cnn[nH]1:

conformer,shape,energy above the lowest (eV)
1,C2-C3-C4-C5 1°; C5-N6-C7-N8 -179°; N6-C7-N8-H19 1°; C2-C3-C12-C13 -12°,0.000
2,C2-C3-C4-C5 107°; C5-N6-C7-N8 -180°; N6-C7-N8-H19 0°; C2-C3-C12-C13 -101°,0.063

N#C[C@H](c1ncnc(O)n1)[N+](=O)[O-]:

conformer,shape,energy above the lowest (eV)
1,C2-C3-C4-N5 -66°; N7-C8-O9-H16 0°; C2-C3-N11-O12 170°,0.000
2,C2-C3-C4-N5 122°; N7-C8-O9-H16 0°; C2-C3-N11-O12 161°,0.010
3,C2-C3-C4-N5 148°; N7-C8-O9-H16 180°; C2-C3-N11-O12 -140°,0.054
4,C2-C3-C4-N5 -27°; N7-C8-O9-H16 -179°; C2-C3-N11-O12 41°,0.078

N#C[C@]1(B(O)O)[C@H](C=O)C[C@](F)(B(O)O)[C@@H]1CCO:

conformer,shape,energy above the lowest (eV)
1,C2-C3-B4-O5 -40°; C3-B4-O5-H20 -9°; C3-B4-O6-H21 174°; C3-C7-C8-O9 7°; C10-C11-B13-O14 121°; hydrogen bond O5-H···O9 2.05 Å; hydrogen bond O15-H···N1 2.27 Å; hydrogen bond O19-H···O6 1.99 Å,0.000
2,C2-C3-B4-O5 -53°; C3-B4-O5-H20 -176°; C3-B4-O6-H21 -14°; C3-C7-C8-O9 139°; C10-C11-B13-O14 -58°; hydrogen bond O6-H···O19 1.80 Å; hydrogen bond O14-H···N1 2.22 Å,0.017
3,C2-C3-B4-O5 121°; C3-B4-O5-H20 178°; C3-B4-O6-H21 -3°; C3-C7-C8-O9 15°; C10-C11-B13-O14 -59°; hydrogen bond O6-H···O9 1.88 Å; hydrogen bond O14-H···N1 2.23 Å,0.045
4,C2-C3-B4-O5 -71°; C3-B4-O5-H20 178°; C3-B4-O6-H21 -9°; C3-C7-C8-O9 -101°; C10-C11-B13-O14 -36°; hydrogen bond O6-H···O19 1.74 Å; hydrogen bond O14-H···O9 1.87 Å,0.084
5,C2-C3-B4-O5 -176°; C3-B4-O5-H20 4°; C3-B4-O6-H21 -3°; C3-C7-C8-O9 122°; C10-C11-B13-O14 -59°,0.320

N#C[C@]1(B(O)O)[C@H](C=O)C[C@@](F)(B(O)O)[C@@H]1CCO:

conformer,shape,energy above the lowest (eV)
1,C2-C3-B4-O5 -15°; C3-B4-O5-H20 2°; C3-B4-O6-H21 175°; C3-C7-C8-O9 98°; C10-C11-B13-O14 -121°; hydrogen bond O19-H···O6 2.09 Å,0.000
2,C2-C3-B4-O5 6°; C3-B4-O5-H20 -8°; C3-B4-O6-H21 179°; C3-C7-C8-O9 20°; C10-C11-B13-O14 -116°,0.033
3,C2-C3-B4-O5 -1°; C3-B4-O5-H20 -7°; C3-B4-O6-H21 179°; C3-C7-C8-O9 19°; C10-C11-B13-O14 61°,0.080
4,C2-C3-B4-O5 5°; C3-B4-O5-H20 -8°; C3-B4-O6-H21 179°; C3-C7-C8-O9 20°; C10-C11-B13-O14 53°,0.223
5,C2-C3-B4-O5 -57°; C3-B4-O5-H20 -2°; C3-B4-O6-H21 -17°; C3-C7-C8-O9 13°; C10-C11-B13-O14 -148°; hydrogen bond O5-H···O9 1.88 Å; hydrogen bond O6-H···O19 1.83 Å,0.312

N#C[C@]1(B(O)O)CCCC[C@@H]1C(F)F:

conformer,shape,energy above the lowest (eV)
1,C2-C3-B4-O5 -4°; C3-B4-O5-H15 6°; C3-B4-O6-H16 179°; C10-C11-C12-F13 -57°; C2 on C3 axial; B4 on C3 equatorial; C12 on C11 equatorial,0.000
2,C2-C3-B4-O5 177°; C3-B4-O5-H15 -180°; C3-B4-O6-H16 -178°; C10-C11-C12-F13 -180°; C2 on C3 axial; B4 on C3 equatorial; C12 on C11 equatorial,0.119
3,C2-C3-B4-O5 -84°; C3-B4-O5-H15 175°; C3-B4-O6-H16 -176°; C10-C11-C12-F13 57°; C2 on C3 equatorial; B4 on C3 axial; C12 on C11 axial,0.277

N#C[C@]1(Br)CN[C@](F)(NO)N1C[C@H](O)F:

conformer,shape,energy above the lowest (eV)
1,N6-C7-N9-O10 -51°; C7-N9-O10-H20 -96°; C7-N11-C12-C13 -77°; N11-C12-C13-O14 82°; C12-C13-O14-H24 -52°,0.000
2,N6-C7-N9-O10 -52°; C7-N9-O10-H20 -101°; C7-N11-C12-C13 -78°; N11-C12-C13-O14 -44°; C12-C13-O14-H24 -48°; hydrogen bond O10-H···O14 2.06 Å,0.039
3,N6-C7-N9-O10 -48°; C7-N9-O10-H20 -100°; C7-N11-C12-C13 -76°; N11-C12-C13-O14 -43°; C12-C13-O14-H24 -47°; hydrogen bond O10-H···O14 2.12 Å,0.051
4,N6-C7-N9-O10 58°; C7-N9-O10-H20 110°; C7-N11-C12-C13 -88°; N11-C12-C13-O14 75°; C12-C13-O14-H24 -45°,0.118